**Conformers (computed, isolated molecules, atoms numbered as in the SMILES, hydrogens last, machine-learned potential, ±0.004 eV)**

O=[N+]([O-])c1c[nH]c(C2CC2)n1

{"conformer": "1", "shape": "O1-N2-C4-C5 1°; N6-C7-C8-C9 -145°", "energy_above_the_lowest_ev": 0.000}
{"conformer": "2", "shape": "O1-N2-C4-C5 0°; N6-C7-C8-C9 -35°", "energy_above_the_lowest_ev": 0.078}

O=[N+]([O-])c1c[nH]c(Cc2ccccc2)n1

{"conformer": "1", "shape": "O1-N2-C4-C5 1°; N6-C7-C8-C9 19°; C7-C8-C9-C10 85°", "energy_above_the_lowest_ev": 0.000}
{"conformer": "2", "shape": "O1-N2-C4-C5 -180°; N6-C7-C8-C9 -7°; C7-C8-C9-C10 -83°", "energy_above_the_lowest_ev": 0.001}
{"conformer": "3", "shape": "O1-N2-C4-C5 -1°; N6-C7-C8-C9 -27°; C7-C8-C9-C10 102°", "energy_above_the_lowest_ev": 0.001}
{"conformer": "4", "shape": "O1-N2-C4-C5 -179°; N6-C7-C8-C9 29°; C7-C8-C9-C10 71°", "energy_above_the_lowest_ev": 0.003}

O=[N+]([O-])c1nc(CO)c[nH]1

{"conformer": "1", "shape": "O1-N2-C4-N5 179°; N5-C6-C7-O8 58°; C6-C7-O8-H13 -52°", "energy_above_the_lowest_ev": 0.000}
{"conformer": "2", "shape": "O1-N2-C4-N5 -180°; N5-C6-C7-O8 -178°; C6-C7-O8-H13 -178°", "energy_above_the_lowest_ev": 0.017}

OCc1c[nH]c(C(F)(F)F)n1

{"conformer": "1", "shape": "H12-O1-C2-C3 49°; O1-C2-C3-C4 121°; N5-C6-C7-F8 117°", "energy_above_the_lowest_ev": 0.000}
{"conformer": "2", "shape": "H12-O1-C2-C3 177°; O1-C2-C3-C4 -1°; N5-C6-C7-F8 120°", "energy_above_the_lowest_ev": 0.032}